Geometry (calculated, gas phase, Å, at the energy minimum)

40
C11H19F3O6S
C 0.077 0.572 -0.084
O -0.415 0.284 -1.380
S 1.676 -2.354 1.601
H 1.816 2.670 -0.612
C -1.733 0.708 -1.703
C 1.481 -0.105 -0.106
H 2.137 0.295 0.665
H -0.148 -0.254 1.950
O 2.135 -1.423 2.597
C -2.133 0.013 -2.975
O 0.876 -3.476 1.991
H -2.430 0.449 -0.908
H 3.706 -3.451 1.425
H -1.756 1.789 -1.865
H -1.369 0.192 -3.738
C 0.752 2.897 -0.684
H 2.742 -3.621 -0.069
C -2.521 -0.748 1.697
C -0.044 2.041 0.297
H -3.076 0.447 -3.319
O -2.271 -1.370 -2.702
H -1.102 2.311 0.228
H -0.242 1.829 2.463
H 0.615 3.954 -0.460
C 3.078 -2.935 0.702
F -3.677 -1.311 1.408
H 1.489 -0.151 -2.000
H 0.362 3.386 1.923
C 0.401 2.315 1.731
H 0.478 -2.044 -0.435
F -2.692 0.588 1.694
H -2.525 -1.816 -3.511
O 2.167 -0.126 -1.315
H 0.448 2.721 -1.715
O -1.621 -1.139 0.784
C 0.805 -1.409 0.386
C -0.337 -0.548 0.919
F -2.179 -1.081 2.940
H 3.603 -2.085 0.273
H 1.426 1.987 1.906

Structure: CC(C)[C@@]1(OCCO)[C@H](O)[C@@H](S(C)(=O)=O)[C@@H]1OC(F)(F)F

40
C11H19F3O6S
O 0.783 1.412 1.676
H 2.444 3.479 -1.443
H 2.987 1.023 -0.188
C -1.854 0.949 -0.735
H 0.335 2.740 -0.400
H 2.246 0.033 3.048
C 2.235 2.416 -1.330
F -2.621 -3.727 -0.633
C -0.304 -1.174 -0.219
H -0.240 -1.682 1.936
H 1.510 1.539 1.038
C -0.515 0.366 -0.280
H -2.893 1.114 1.180
F -0.653 -3.899 0.230
O 2.863 1.981 -0.135
O 0.547 0.795 -1.112
H -3.930 1.127 -0.231
H -3.223 -0.390 0.310
H 2.643 1.888 -2.193
H 3.484 -1.268 3.058
C 0.280 -1.064 1.207
C -3.035 0.674 0.195
H -1.002 0.542 1.857
O -1.521 -1.912 -0.274
S 1.990 -1.531 1.320
H -2.418 -0.540 -2.208
C 2.427 -1.034 2.952
C 0.742 2.199 -1.255
O 2.060 -2.957 1.228
C -0.114 0.450 1.235
H -1.322 0.695 -2.829
O 2.761 -0.747 0.391
F -0.872 -3.359 -1.835
C -1.406 -3.207 -0.622
H -3.023 1.079 -2.544
C -2.168 0.519 -2.166
H 0.252 2.556 -2.166
H -1.707 2.033 -0.736
H 1.839 -1.610 3.662
H 0.390 -1.509 -0.988

Structure: CC(C)[C@@]1(OCCO)[C@H](O)[C@H](S(C)(=O)=O)[C@H]1OC(F)(F)F

27
C8H17NO
H 0.400 0.731 0.829
H 1.130 1.095 -2.393
N 1.391 0.507 -1.624
H 0.114 -1.373 2.163
H -0.849 1.252 -0.296
H 3.634 2.545 -1.081
H -1.443 -2.210 2.158
H 4.494 1.226 -1.861
H -3.264 -1.474 0.496
C -1.997 0.407 1.963
H -2.968 -0.093 -0.562
H -0.294 -0.673 -1.785
C 2.609 0.687 -1.051
O 2.950 0.083 -0.048
H 3.140 2.014 -2.698
H -2.745 -0.148 2.531
C 3.516 1.682 -1.733
C -0.349 0.371 0.119
H -0.344 -2.389 0.795
C -1.384 -0.472 0.875
C -0.722 -1.682 1.533
H -2.482 1.283 1.529
C -2.494 -0.941 -0.064
H -1.231 0.753 2.659
H -2.118 -1.620 -0.830
H 0.914 -1.216 -0.619
C 0.391 -0.344 -1.005

Structure: CC(=O)NCCC(C)(C)C